Enthalpies of isomers of C13H16O3 (computed, gas phase, 298.15 K, ±3 kJ/mol):

| isomer | enthalpy above the lowest of these (kJ/mol) |
| --- | --- |
| CC(=O)O[C@H]1C[C@H](Cc2ccccc2)CO1 | 0.0 |
| CC(C)(C)C(=O)CC(=O)Oc1ccccc1 | 1.5 |
| CC(=O)O[C@H]1CO[C@@H](Cc2ccccc2)C1 | 9.1 |
| COC(=O)c1cccc(C=O)c1C(C)(C)C | 62.1 |